# Computed geometry (isolated molecules, Å, at the energy minimum)

28
C9H15NO2S
H -0.6858 2.5524 2.3038
H -0.7201 -0.1780 -1.6343
C 0.7398 0.7644 0.6242
H -2.4416 -2.2500 0.5657
H 1.5983 1.4053 0.8460
H -0.3462 -0.5033 -3.9600
O -1.8611 1.2844 0.0883
C -0.4724 3.0910 1.3832
H 1.2464 -2.4606 -2.2074
S -0.5259 1.9473 0.0083
H 0.5588 -0.2266 3.9442
C -0.6864 -1.9183 -0.3682
C 0.0094 -0.9021 -1.2701
N -1.9864 -1.6461 -0.0968
H 0.7657 -1.8648 -4.5315
C 0.3234 -1.3170 -3.7123
C 0.8951 0.2843 3.0539
H 1.8250 -0.9261 -0.1206
H 0.5069 3.5652 1.4207
H -2.3012 -0.6891 -0.1739
C 0.2924 0.0937 1.8804
H -1.2406 3.8342 1.1863
H -0.5589 -0.5695 1.8142
H 1.6911 0.4086 -1.2616
C 0.5869 -1.6349 -2.4468
O -0.1038 -2.9087 0.0374
C 1.1406 -0.1768 -0.5231
H 1.7506 0.9412 3.1498

Structure: C=C[C@@H](C[C@@H](C=C)C(N)=O)[S@](C)=O

28
C9H13F3O2S
H -0.5412 -1.5678 1.2067
H -1.2474 -1.5683 -0.4095
C -0.5396 -1.0545 0.2443
H 2.6039 0.8841 -0.8275
H 3.4411 0.8285 0.8200
H -1.6122 2.2634 2.4686
C -2.5184 2.0736 1.8960
H -0.2469 0.9221 1.0717
H -3.3946 2.2307 2.5193
F 0.9052 -2.5794 -2.7911
H -1.8748 0.6471 -1.5432
H 0.1018 2.7441 -0.4947
F 2.8403 -2.2854 -1.9178
C -0.9700 0.3952 0.4448
C 0.8456 -1.1477 -0.3756
H -2.5667 2.7008 1.0088
C 2.6927 0.4297 0.1507
H 2.0075 -1.0487 1.4843
C -0.5928 2.2620 -1.1704
O -2.2247 -0.4306 2.6452
C 1.6646 -2.8953 -1.7298
H 0.8614 -0.6469 -1.3442
F 1.8649 -4.2006 -1.7438
H -0.7779 2.7393 -2.1216
C 1.9135 -0.5879 0.5075
O 1.0830 -2.5680 -0.5736
C -1.1904 1.1160 -0.8432
S -2.5279 0.3444 1.4180

Structure: C=C[C@H](C[C@@H](C=C)[S@](C)=O)OC(F)(F)F

28
C9H13F3O2S
H -0.7433 4.3197 -2.0469
S -1.3272 2.1212 -1.4872
H 1.4655 2.1872 2.2467
O 0.8400 -1.7079 -0.8273
H -1.8851 -4.0858 1.6810
F 2.5960 -1.1880 0.4363
C -0.2059 -1.4581 0.1558
C -1.0358 -0.3266 -0.4231
H 0.6458 0.8432 -1.1259
H -0.8303 -2.7806 2.4540
C -1.0191 -2.6946 0.3601
C 1.2937 1.7696 1.2650
H 0.6914 3.2602 -2.0421
H 0.2598 -1.1449 1.0912
F 2.8269 -2.3401 -1.3696
C -0.2204 3.5314 -1.5116
C -0.2562 0.9842 -0.5258
H -0.8023 1.8155 1.4220
H 2.1624 1.5168 0.6713
H -1.4419 -3.1366 -0.5346
C 2.0190 -2.1130 -0.3474
H -1.3918 -0.6312 -1.4103
F 1.9391 -3.2272 0.3826
H -1.9115 -0.1763 0.2095
O -2.4656 2.4759 -0.6040
C -1.2582 -3.2151 1.5602
C 0.0576 1.5605 0.8126
H -0.0027 3.8406 -0.4922

Structure: C=C[C@@H](C[C@@H](C=C)OC(F)(F)F)[S@](C)=O

35
C14H18O2S
H 1.5699 -1.0759 -2.8229
H -0.5670 3.0082 -3.7033
H 0.9318 1.9960 -2.0036
H 2.4931 -0.6399 -0.6156
C 1.6257 -4.3410 0.0378
H 1.8084 -0.1885 1.8075
H 1.9000 -4.0128 -0.9614
H 0.1849 -2.0405 -2.0718
H -2.4051 1.4913 0.6291
H -3.8924 2.4556 -1.0682
C -0.1264 2.1083 -1.8161
C -0.6407 1.6645 -0.5974
C -1.9998 1.7937 -0.3244
C -2.3359 2.7937 -2.5023
H 0.5566 -4.5321 0.1180
H -0.4990 3.0255 3.5588
C -0.2092 0.3432 1.3499
H -2.9942 3.2285 -3.2399
S 2.0585 -3.0773 1.2352
H -0.8906 0.6274 3.4161
C 0.9909 -1.7449 0.5434
C 1.5928 -1.2347 -0.7230
H 2.1859 -5.2307 0.3124
O 1.4323 -3.4926 2.5158
O 0.2688 1.1276 0.2652
H 0.1062 3.0399 1.8081
C -2.8382 2.3557 -1.2855
C -0.4985 1.1748 2.5662
C -0.9722 2.6706 -2.7596
C 0.8566 -0.7011 1.6485
H 0.5989 -1.2148 2.5760
C 1.0941 -1.4689 -1.9364
C -0.2848 2.4848 2.6490
H -1.1239 -0.1752 1.0381
H 0.0225 -2.2185 0.3562

Structure: C=C[C@H](C[C@@H](C=C)[S@](C)=O)Oc1ccccc1

35
C14H18O2S
C 3.1251 -0.7979 -4.1532
H -0.3793 -2.5197 3.1591
H 0.6305 1.6140 1.1756
C 1.5143 0.3697 -2.1962
H -1.3315 -2.1156 -0.4918
O 0.7919 1.0484 -1.2578
H 2.2975 2.2381 -2.8664
C -1.8347 -1.3189 -1.0256
C -2.4761 1.0583 4.2506
S -1.4439 1.9823 3.1120
H 2.3199 -2.6581 -3.4598
C -0.3264 1.2727 0.7776
H 0.5517 -0.2726 2.9547
C 3.1130 0.5859 -3.9851
C -1.3188 -0.0927 -1.0717
C -0.4285 -0.5028 2.5526
C 2.3144 1.1681 -3.0154
C 2.3240 -1.5838 -3.3397
H -1.8234 0.7003 -1.6137
H -2.7656 -1.5600 -1.5179
H -1.9128 -1.9769 2.2797
O -0.1574 2.2374 3.8050
H -0.8508 2.1490 0.3898
H 0.8869 -1.6476 -1.7539
C -1.1391 0.6339 1.9012
C -0.0548 0.3152 -0.3761
H 3.7316 1.2142 -4.6104
H -3.3882 0.7517 3.7403
H -2.1265 0.3296 1.5448
C 1.5120 -1.0123 -2.3599
C -0.9340 -1.7308 2.6718
H 3.7505 -1.2516 -4.9078
H -2.7147 1.7414 5.0616
H -1.9269 0.1975 4.6244
H 0.4699 -0.5665 0.0013

Structure: C=C[C@H](C[C@@H](C=C)[S@@](C)=O)Oc1ccccc1

32
C10H19OPS
H 1.0758 0.6341 0.0537
C -0.2914 1.2417 1.5698
H -1.3041 1.2289 -2.9522
H -4.5291 -1.6776 -0.9289
H 0.2572 2.8851 0.3720
C -0.3132 -0.9695 0.4238
C 2.8707 1.0868 2.2116
H 3.0115 -0.8771 -0.0002
H -2.2527 -2.5339 -0.8368
H -2.3213 -0.1995 -3.3528
H -0.8830 0.1865 -4.3378
H 2.3264 1.8751 2.7284
H 2.4401 -2.3742 0.7644
C -1.2276 -0.5886 -0.7487
H -0.9544 3.2380 1.7261
H 3.8495 -1.5517 1.4171
C -3.6846 -1.0054 -0.8884
C 0.5530 0.1998 0.9084
C -0.3351 2.5235 1.2031
H -3.8910 0.0571 -0.8800
C -1.3146 0.2119 -3.3408
H -1.5152 0.4634 -0.6804
H -0.8956 0.9072 2.4091
S -0.2634 -0.7984 -2.2961
H 3.7714 0.8628 2.7821
P 1.8309 -0.4231 2.1126
H 3.1557 1.4427 1.2199
C 2.8767 -1.3946 0.9509
O 1.0148 -0.0546 -2.1526
C -2.4344 -1.4642 -0.8352
H -0.9378 -1.3178 1.2502
H 0.3147 -1.8142 0.1279

Structure: C=C[C@@H](C[C@@H](C=C)P(C)C)[S@@](C)=O